**Computed interaction energies (isolated molecules, molecules kept rigid in the shapes that they have in contact, zero with the same shapes far apart, from a machine-learned potential, ±0.4 kJ/mol)**

**CSC and O=CC=O, S···C**

distance (Å): energy (kJ/mol)
2.60: -13
2.80: -24
3.00: -27
3.20: -25
3.40: -22
3.70: -17
4.00: -12
4.50: -7
5.00: -4
6.00: -1
7.00: -1
9.00: 0

**N/N=C/CF and CNC(C)=O, C···C**

2.82: -23
3.02: -38
3.22: -41
3.42: -39
3.62: -35
3.92: -28
4.22: -22
4.72: -14
5.22: -10
6.22: -5
7.22: -3
9.22: -1

**C[C@@H](N)[N+](=O)[O-] and C, N···C**

2.98: -3
3.18: -8
3.38: -9
3.58: -8
3.78: -7
4.08: -5
4.38: -4
4.88: -2
5.38: -1
6.38: 0
7.38: 0
9.38: 0

**C/C=C/CO and C#C, O···H**

1.75: -4
1.95: -13
2.15: -15
2.35: -14
2.55: -12
2.85: -9
3.15: -7
3.65: -4
4.15: -3
5.15: -1
6.15: -1
8.15: 0

**N and CC, N···C**

3.13: -1
3.33: -3
3.53: -4
3.73: -4
3.93: -3
4.23: -2
4.53: -1
5.03: -1
5.53: 0
6.53: 0
7.53: 0
9.53: 0

**C[P@@H]CC(C)=O and C#C, O···H**

1.77: -6
1.97: -14
2.17: -16
2.37: -15
2.57: -13
2.87: -10
3.17: -8
3.67: -5
4.17: -3
5.17: -1
6.17: -1
8.17: 0